# Geometry and vibrations (computed, gas phase, Å, at the energy minimum)

## O=[N+]([O-])[C@@H]1CC[C@H]([C@H]2CO2)CC1, C8H13NO3

Vibrational wavenumbers, cm⁻¹: 22, 63, 71, 155, 170, 191, 313, 335, 341, 406, 421, 470, 492, 531, 565, 612, 773, 792, 840, 845, 862, 886, 919, 931, 944, 974, 998, 1058, 1088, 1102, 1115, 1118, 1158, 1169, 1190, 1194, 1221, 1246, 1284, 1298, 1313, 1333, 1352, 1363, 1377, 1386, 1396, 1403, 1411, 1465, 1476, 1492, 1496, 1510, 1535, 1602, 3009, 3022, 3040, 3043, 3050, 3086, 3088, 3095, 3109, 3114, 3120, 3128, 3205
Zero-point energy: 133.2 kcal/mol
Entropy at 298.15 K (vibrations below 60 cm^-1 counted as 60): 432.8 J/(mol K)
Rotational constants (GHz): 2.038, 0.525, 0.496

25
C8H13NO3
O -3.079 0.553 -1.793
N -2.571 0.866 -0.728
O -2.462 2.011 -0.320
C -2.079 -0.272 0.153
C -1.277 0.252 1.331
C 0.091 0.793 0.921
C 0.874 -0.222 0.093
C 2.193 0.348 -0.339
C 3.417 0.126 0.427
O 3.170 -0.596 -0.785
C 0.058 -0.667 -1.118
C -1.284 -1.252 -0.698
H -3.009 -0.731 0.490
H -1.143 -0.597 2.006
H -1.846 1.008 1.866
H -0.044 1.708 0.339
H 0.655 1.065 1.815
H 1.085 -1.104 0.710
H 2.137 1.240 -0.957
H 4.226 0.842 0.373
H 3.369 -0.473 1.328
H -0.108 0.194 -1.776
H 0.622 -1.400 -1.694
H -1.120 -2.142 -0.085
H -1.874 -1.551 -1.560

## O=[N+]([O-])[C@@H]1CC[C@@H](CF)CC1, C7H12FNO2

Vibrational wavenumbers, cm⁻¹: 24, 64, 103, 169, 192, 225, 262, 314, 317, 369, 462, 473, 532, 654, 731, 760, 806, 806, 882, 913, 941, 942, 973, 1020, 1036, 1049, 1082, 1120, 1131, 1162, 1197, 1248, 1274, 1279, 1281, 1328, 1339, 1342, 1346, 1388, 1390, 1396, 1413, 1416, 1428, 1494, 1499, 1505, 1514, 1518, 1609, 3005, 3039, 3041, 3050, 3051, 3052, 3084, 3087, 3097, 3103, 3105, 3119
Zero-point energy: 122.3 kcal/mol
Entropy at 298.15 K (vibrations below 60 cm^-1 counted as 60): 420.9 J/(mol K)
Rotational constants (GHz): 2.832, 0.532, 0.517

23
C7H12FNO2
O 1.525 -1.101 2.927
N 2.072 -1.129 1.835
O 3.206 -1.534 1.629
C 1.289 -0.623 0.658
C 0.956 0.844 0.872
C 0.136 1.363 -0.305
C -1.129 0.534 -0.513
C -1.946 1.052 -1.675
F -1.215 0.960 -2.855
C -0.782 -0.942 -0.686
C 0.034 -1.465 0.491
H 1.961 -0.752 -0.188
H 0.388 0.936 1.799
H 1.874 1.421 0.984
H -0.125 2.409 -0.133
H 0.734 1.331 -1.218
H -1.763 0.639 0.376
H -2.208 2.101 -1.538
H -2.855 0.466 -1.812
H -1.695 -1.532 -0.788
H -0.218 -1.066 -1.613
H -0.546 -1.403 1.413
H 0.305 -2.510 0.338

## O=[N+]([O-])[C@@H]1CC[C@@H]([SiH3])CC1, C6H13NO2Si

Vibrational wavenumbers, cm⁻¹: 24, 64, 130, 143, 181, 226, 233, 260, 320, 384, 452, 458, 533, 601, 640, 732, 745, 791, 804, 850, 917, 917, 935, 947, 963, 964, 986, 1034, 1044, 1077, 1114, 1115, 1166, 1221, 1249, 1275, 1307, 1313, 1331, 1345, 1377, 1382, 1390, 1392, 1417, 1489, 1495, 1498, 1510, 1607, 2239, 2247, 2250, 2998, 3014, 3019, 3048, 3049, 3077, 3079, 3093, 3101, 3116
Zero-point energy: 118.2 kcal/mol
Entropy at 298.15 K (vibrations below 60 cm^-1 counted as 60): 425.4 J/(mol K)
Rotational constants (GHz): 3.186, 0.528, 0.501

23
C6H13NO2Si
O -3.162 -2.416 0.010
N -2.795 -1.253 0.095
O -3.536 -0.293 0.250
C -1.322 -0.979 0.001
C -0.843 -0.356 1.303
C 0.651 -0.056 1.210
C 0.973 0.847 0.013
Si 2.809 1.212 -0.102
C 0.443 0.219 -1.281
C -1.052 -0.076 -1.192
H -0.876 -1.960 -0.147
H -1.051 -1.031 2.134
H -1.400 0.566 1.472
H 1.203 -0.997 1.112
H 0.984 0.406 2.140
H 0.459 1.805 0.161
H 3.547 -0.054 -0.299
H 3.286 1.852 1.142
H 3.084 2.106 -1.245
H 0.632 0.875 -2.132
H 0.983 -0.713 -1.479
H -1.407 -0.554 -2.106
H -1.610 0.851 -1.059

## O=[N+]([O-])[C@@H]1CC[C@@H](c2cccs2)CC1, C10H13NO2S

Vibrational wavenumbers, cm⁻¹: 17, 26, 48, 84, 140, 200, 222, 228, 263, 321, 353, 423, 450, 464, 531, 532, 601, 642, 701, 708, 732, 756, 779, 805, 831, 840, 873, 913, 914, 920, 941, 994, 1020, 1047, 1062, 1077, 1099, 1118, 1138, 1176, 1212, 1232, 1246, 1273, 1289, 1325, 1326, 1329, 1343, 1377, 1384, 1387, 1389, 1413, 1419, 1487, 1488, 1496, 1499, 1512, 1580, 1609, 3013, 3025, 3032, 3050, 3051, 3090, 3092, 3095, 3102, 3117, 3205, 3224, 3256
Zero-point energy: 138.6 kcal/mol
Entropy at 298.15 K (vibrations below 60 cm^-1 counted as 60): 469.4 J/(mol K)
Rotational constants (GHz): 2.067, 0.261, 0.255

27
C10H13NO2S
O 0.410 4.249 0.392
N 0.765 3.718 -0.649
O 1.224 4.306 -1.617
C 0.620 2.226 -0.745
C -0.854 1.862 -0.655
C -1.016 0.347 -0.719
C -0.214 -0.346 0.387
C -0.402 -1.832 0.377
C -0.938 -2.615 1.362
C -0.971 -3.997 1.026
C -0.458 -4.242 -0.213
S 0.067 -2.798 -0.973
C 1.261 0.053 0.288
C 1.432 1.567 0.357
H 1.021 1.980 -1.726
H -1.246 2.243 0.289
H -1.406 2.342 -1.464
H -0.674 -0.022 -1.691
H -2.070 0.081 -0.633
H -0.595 0.006 1.351
H -1.298 -2.209 2.295
H -1.358 -4.769 1.672
H -0.357 -5.186 -0.721
H 1.827 -0.423 1.089
H 1.669 -0.324 -0.655
H 1.079 1.943 1.319
H 2.483 1.840 0.258